Calculated geometry and vibrations (gas phase, Å, at the energy minimum)

**F[C@H]1NC[C@H](Br)[C@@H]2NCOC[C@H]21, C7H12BrFN2O**

24
C7H12BrFN2O
C 0.6633 -1.7252 -0.9182
C -0.3277 1.6532 0.6264
F 2.0158 -0.1899 1.3202
H -1.1273 1.6891 2.6250
N -0.0676 -0.0861 2.3843
H 0.6052 -2.7640 -0.5980
H 0.5361 2.2367 0.9302
C 0.7366 -0.8002 1.4704
C 0.1036 0.6392 -0.4571
H -1.8951 0.5311 1.5608
H 0.9697 -1.7966 1.8445
O -0.0763 -1.6289 -2.1225
H 1.1450 0.8591 -0.7000
H -0.6566 -0.3188 -3.5345
H 0.4323 0.1794 3.2169
C 0.0670 -0.7872 0.1182
C -0.9313 0.9598 1.8434
Br -1.6106 2.9772 -0.0000
C -0.0705 -0.2954 -2.6214
N -0.6100 0.6892 -1.7231
H 0.9617 -0.0080 -2.8489
H 1.7154 -1.4703 -1.0946
H -0.9761 -1.0812 0.2650
H -1.6027 0.5378 -1.5870

Frequencies (harmonic, cm-1): 45, 127, 142, 166, 195, 270, 278, 326, 346, 367, 402, 429, 489, 523, 586, 610, 657, 701, 786, 790, 858, 900, 928, 955, 996, 1018, 1043, 1076, 1088, 1128, 1140, 1147, 1177, 1189, 1198, 1236, 1246, 1267, 1310, 1324, 1336, 1350, 1368, 1381, 1388, 1396, 1407, 1418, 1440, 1497, 1500, 1503, 1513, 1515, 2999, 3013, 3039, 3045, 3058, 3083, 3103, 3118, 3131, 3144, 3515, 3605
Zero-point energy: 126.3 kcal/mol
Entropy at 298.15 K (vibrations below 60 cm^-1 counted as 60): 428.6 J/(mol K)
Rotational constants (GHz): 0.964, 0.523, 0.373

**C=C[C@H](Br)C[C@H](C=C)[N+](=O)[O-], C7H10BrNO2**

21
C7H10BrNO2
C -1.1754 -1.3329 -1.6669
H 0.9245 -1.2371 0.0513
N -1.6899 0.8187 -0.6431
C -1.8362 -2.4875 -1.6860
H 0.9169 0.2344 -0.9258
H -1.9146 -3.0702 -2.5915
H -1.5554 -0.9620 0.4112
C 2.5968 2.1089 1.4779
C 2.1089 0.8733 1.3876
C -1.0175 -0.5193 -0.4222
C 0.6679 0.5888 1.1546
H 2.7614 0.0114 1.4654
H -2.3118 -2.8775 -0.7964
H 1.9495 2.9729 1.4101
O -1.1867 1.5630 -1.4723
O -2.6841 1.0658 0.0164
Br -0.0427 -0.3447 2.7375
H -0.7052 -0.9387 -2.5593
H 3.6520 2.2848 1.6236
C 0.4424 -0.2678 -0.0806
H 0.0993 1.5155 1.1084

Frequencies (harmonic, cm-1): 22, 37, 60, 72, 94, 100, 217, 232, 254, 271, 330, 349, 424, 456, 526, 588, 622, 690, 726, 780, 873, 941, 951, 954, 964, 983, 1011, 1017, 1061, 1121, 1142, 1184, 1197, 1260, 1279, 1313, 1319, 1325, 1353, 1390, 1408, 1464, 1466, 1467, 1613, 1689, 1695, 3052, 3098, 3111, 3136, 3150, 3152, 3165, 3177, 3246, 3248
Zero-point energy: 102.7 kcal/mol
Entropy at 298.15 K (vibrations below 60 cm^-1 counted as 60): 473.4 J/(mol K)
Rotational constants (GHz): 1.009, 0.506, 0.441

**C=C[C@H](Br)C[C@@H](C=C)[N+](=O)[O-], C7H10BrNO2**

21
C7H10BrNO2
H -2.6776 1.6597 0.9001
C -0.1042 -0.4458 -1.0522
C -0.7768 -0.1880 0.2924
H -4.1419 0.6327 0.4344
H -0.4655 0.7585 0.7255
N -0.2861 -1.2302 1.2740
C -2.2657 -0.2869 0.2069
C -3.0703 0.7212 0.5323
H -2.6602 -1.2277 -0.1565
O 0.2535 -0.8348 2.2944
C 1.9379 0.9485 -0.5715
H 2.9987 2.1441 0.7973
Br 2.1400 -0.8643 -2.7191
H -0.4585 0.3156 -1.7481
H -0.4179 -1.4184 -1.4277
H 2.9033 0.3421 1.2002
C 1.4138 -0.3892 -0.9591
C 2.6523 1.1559 0.5331
O -0.4581 -2.4009 0.9719
H 1.6892 1.7696 -1.2346
H 1.7941 -1.1617 -0.2935

Frequencies (harmonic, cm-1): 28, 49, 66, 77, 81, 122, 188, 250, 264, 270, 302, 328, 414, 466, 519, 615, 636, 699, 769, 776, 861, 897, 955, 961, 964, 984, 1012, 1019, 1058, 1112, 1140, 1194, 1213, 1248, 1283, 1313, 1318, 1324, 1360, 1376, 1402, 1464, 1465, 1478, 1612, 1688, 1694, 3065, 3103, 3122, 3134, 3149, 3152, 3161, 3180, 3246, 3248
Zero-point energy: 102.7 kcal/mol
Entropy at 298.15 K (vibrations below 60 cm^-1 counted as 60): 473.4 J/(mol K)
Rotational constants (GHz): 1.169, 0.420, 0.392

**O=C1[C@@H](F)CC[C@H]1[N+](=O)[O-], C5H6FNO3**

16
C5H6FNO3
H 1.1532 0.0401 -1.7011
H -0.6989 1.8440 -0.5842
O -2.3775 0.7884 -1.8806
H 0.7556 -1.7137 -0.0438
F 0.0547 -1.3217 2.4144
N -1.4277 0.1337 -1.4947
C 0.3560 -0.3290 1.5270
O -2.0107 0.2341 1.3499
H 1.5806 1.2034 -0.4486
O -1.1722 -1.0184 -1.8165
H 2.2224 -0.9282 0.5716
C -0.9072 0.2451 0.8915
C 1.1735 -0.7807 0.3328
H 0.8647 0.4753 2.0689
C 0.9447 0.3492 -0.6814
C -0.5112 0.7784 -0.5052

Frequencies (harmonic, cm-1): 41, 49, 144, 178, 264, 302, 370, 411, 475, 547, 608, 646, 703, 727, 832, 885, 922, 964, 986, 1044, 1087, 1130, 1178, 1187, 1217, 1267, 1303, 1331, 1338, 1351, 1388, 1403, 1482, 1508, 1618, 1836, 3028, 3071, 3083, 3142, 3147, 3151
Zero-point energy: 73.4 kcal/mol
Entropy at 298.15 K (vibrations below 60 cm^-1 counted as 60): 389.8 J/(mol K)
Rotational constants (GHz): 2.328, 1.077, 0.897